**Electron affinities of radicals, computed (isolated molecules, 298.15 K, ±0.6 kcal/mol)**

radical: anion; electron affinity (kcal/mol)
C#CC(C=C)OCC=CNC([CH2])=O: C#CC(C=C)OCC=CNC([CH2-])=O; 46.9
C=CC([S])OC=N: C=CC([S-])OC=N; 60.8
C#CC(C=C)OCC=C[N]C(C)=O: C#CC(C=C)OCC=C[N-]C(C)=O; 63.3
[C]#CC(C=C)OCC=CC=C: [C-]#CC(C=C)OCC=CC=C; 78.1
[C]#CC(C=C)OCC=CNC(C)=O: [C-]#CC(C=C)OCC=CNC(C)=O; 91.0